Computed reaction enthalpies from bond strengths (gas phase, 298.15 K, bond dissociation enthalpies in kJ/mol, from a machine-learned potential, ±2 kJ/mol)

NC(=O)c1cnco1 + BrBr → Br + NC(=O)c1cnc(Br)o1
Broken: H-C in NC(=O)c1cnco1 498, Br-Br in BrBr 192
Formed: H-Br in Br 365, C-Br in NC(=O)c1cnc(Br)o1 352
ΔH = 690 - 717 = -27 kJ/mol